**Computed electron affinities of radicals (isolated molecules, 298.15 K, from a machine-learned potential, ±0.02 eV)**

radical                   anion                      electron affinity (eV)
N#C[C](O)C(=O)OCc1ccccc1  N#C[C-](O)C(=O)OCc1ccccc1  2.334
N#C[CH]OC(=O)C(O)C(=O)O   N#C[CH-]OC(=O)C(O)C(=O)O   2.382
N#C[CH]OC(=O)C(O)C#N      N#C[CH-]OC(=O)C(O)C#N      2.446
N#CCOC(=O)[C](O)C#N       N#CCOC(=O)[C-](O)C#N       2.729
N#CCOC(=O)[C](O)C(=O)O    N#CCOC(=O)[C-](O)C(=O)O    2.896
N#CC([O])C(=O)OCc1ccccc1  N#CC([O-])C(=O)OCc1ccccc1  3.467
N#CCOC(=O)C([O])C#N       N#CCOC(=O)C([O-])C#N       3.794
N#CCOC(=O)C(O)C([O])=O    N#CCOC(=O)C(O)C(=O)[O-]    4.579